Isomers of C13H17F2NOS3 (calculated, gas phase, 298.15 K, from a machine-learned potential, ±1.3 kJ/mol)

| isomer | enthalpy above the lowest of these (kJ/mol) |
| --- | --- |
| FC(F)[C@H](Oc1cccs1)[C@]12NCCC[C@@H]1CSCS2 | 0.0 |
| FC(F)[C@H](Oc1cccs1)[C@@]12NCCC[C@H]1CSCS2 | 2.4 |
| FC(F)[C@H](Oc1cccs1)[C@]12NCCC[C@H]1CSCS2 | 4.3 |
| FC(F)[C@H](Oc1cccs1)[C@@]12NCCC[C@@H]1CSCS2 | 7.9 |